## Calculated proton affinities (isolated molecules, 298.15 K, ±2 kJ/mol)

### CC(C)(C)c1coc(S)n1

ion formed: atom | proton affinity (kJ/mol)
CC(C)(C)c1coc(S)[nH+]1: N | 914.9
CC(C)(C)c1coc([SH2+])n1: S | 737.5

### CC(=O)Oc1cc(C(F)(F)F)[nH]n1

CC(=O)Oc1cc(C(F)(F)F)[nH][nH+]1: N | 878.5
CC(=[OH+])Oc1cc(C(F)(F)F)[nH]n1: O | 845.3